# Reaction enthalpies from bond strengths (computed, gas phase, 298.15 K, bond dissociation enthalpies in kJ/mol, ±2 kJ/mol)

COC(C[SiH3])(CC(C)=O)OC + hydrogen chloride (Cl) → acetyl chloride (CC(=O)Cl) + COC(C)(C[SiH3])OC; broken C-C in COC(C[SiH3])(CC(C)=O)OC 351.3, Cl-H in hydrogen chloride (Cl) 431.1; formed C-Cl in acetyl chloride (CC(=O)Cl) 352.4, C-H in COC(C)(C[SiH3])OC 430.1; ΔH 782.4 - 782.5 = -0.1 kJ/mol

COC(C[SiH3])OC + hydrogen ([H][H]) → methanol (CO) + COCC[SiH3]; broken O-C in COC(C[SiH3])OC 368.9, H-H in hydrogen ([H][H]) 435.4; formed O-H in methanol (CO) 438.1, C-H in COCC[SiH3] 393.4; ΔH 804.3 - 831.5 = -27.2 kJ/mol